Conformers of COc1nnc(CCC(F)(F)F)[nH]1 (calculated, gas phase, atoms numbered as in the SMILES, hydrogens last, machine-learned potential, ±0.4 kJ/mol)

conformer: shape, energy above the lowest (kJ/mol)
1: C1-O2-C3-N4 0°; N5-C6-C7-C8 0°; C6-C7-C8-C9 -180°; C7-C8-C9-F10 -60°, 0.0
2: C1-O2-C3-N4 -1°; N5-C6-C7-C8 92°; C6-C7-C8-C9 71°; C7-C8-C9-F10 51°, 4.6
3: C1-O2-C3-N4 -1°; N5-C6-C7-C8 124°; C6-C7-C8-C9 -64°; C7-C8-C9-F10 67°, 11.3
4: C1-O2-C3-N4 -179°; N5-C6-C7-C8 0°; C6-C7-C8-C9 -180°; C7-C8-C9-F10 -60°, 27.9